## Bond dissociation enthalpies of Brc1cc(-c2ccncc2)n[nH]1 (computed, gas phase, 298.15 K, ±0.02 eV)

| bond | radicals formed | bond dissociation enthalpy (eV) |
| --- | --- | --- |
| C-Br | bromine atom ([Br]) + [c]1cc(-c2ccncc2)n[nH]1 | 3.725 |
| C-C | Brc1c[c]n[nH]1 + [c]1ccncc1 | 5.362 |
| C-H | Brc1[c]c(-c2ccncc2)n[nH]1 + hydrogen atom ([H]) | 5.259 |
| C-H | Brc1cc(-c2[c]cncc2)n[nH]1 + hydrogen atom ([H]) | 4.898 |
| C-H | Brc1cc(-c2c[c]ncc2)n[nH]1 + hydrogen atom ([H]) | 4.656 |
| N-H | BrC1=CC(c2ccncc2)=N[N]1 + hydrogen atom ([H]) | 4.362 |